Distorted molecules: computed positions (Å) and forces (kJ/mol/Å, ±0.9); atoms in the order of the SMILES, hydrogens last

C[S@@](=O)C[C@@H](CO)C(F)(F)F:

Energy above the relaxed shape: 24.6 kJ/mol

atom x y z Fx Fy Fz
C1 1.805 -1.398 -2.024 -74.6 -144.7 14.8
S2 1.612 -0.743 -0.371 16.4 -132.1 22.7
O3 2.301 0.551 -0.401 46.7 119.2 -1.4
C4 -0.151 -0.450 -0.434 4.9 -55.2 -81.2
C5 -0.726 0.039 0.856 38.0 39.5 142.1
C6 -0.238 1.447 1.304 -6.1 62.6 -228.8
O7 1.025 1.434 1.846 4.7 -15.0 148.2
C8 -2.214 0.019 0.766 -136.3 46.3 85.8
F9 -2.712 -1.178 0.414 15.8 33.0 12.4
F10 -2.815 0.345 1.978 78.4 -35.8 -158.4
F11 -2.642 0.913 -0.150 -6.0 -32.7 43.3
H12 1.233 -2.368 -2.122 64.3 99.4 12.7
H13 1.440 -0.679 -2.721 -34.3 55.1 -51.3
H14 2.858 -1.564 -2.217 11.5 -5.5 23.2
H15 -0.581 -1.420 -0.728 3.7 27.1 11.3
H16 -0.322 0.268 -1.227 -6.8 16.6 -26.3
H17 -0.449 -0.615 1.694 -10.6 -10.7 -22.2
H18 -0.230 2.152 0.413 -36.7 -75.5 74.2
H19 -0.904 1.848 2.027 -58.5 19.9 60.2
H20 1.649 1.341 1.143 85.0 -11.6 -81.5

CC(=O)[C@@H]1CC[C@@H](C(F)F)C1=O:

Energy above the relaxed shape: 626.1 kJ/mol

atom x y z Fx Fy Fz
C1 -2.424 1.411 1.655 387.8 554.6 -561.3
C2 -0.856 1.362 1.435 400.1 460.9 128.4
O3 0.032 2.446 1.712 -529.0 -629.9 -165.7
C4 -0.235 -0.047 0.919 313.3 901.2 -433.5
C5 1.323 0.013 0.860 -348.1 -604.2 558.0
C6 1.554 -0.966 -0.252 291.6 94.7 -51.1
C7 0.873 -0.348 -1.501 -715.4 -848.9 676.2
C8 0.459 -1.331 -2.522 269.7 310.2 -216.9
F9 0.116 -2.418 -1.970 -205.9 -304.8 128.8
F10 1.697 -1.584 -3.054 90.1 -67.0 -158.8
C11 -0.465 -0.015 -0.611 -538.8 152.5 -429.4
O12 -1.605 0.279 -1.248 527.0 -147.4 332.2
H13 -2.825 1.316 0.605 -3.9 -39.8 134.1
H14 -2.655 2.387 2.076 -1.3 12.8 -26.6
H15 -2.601 0.772 2.330 -186.8 -521.7 427.9
H16 -0.855 -0.646 1.320 -316.6 -520.0 308.0
H17 1.543 -0.505 1.999 28.9 123.6 -301.7
H18 1.720 0.949 0.922 82.3 245.0 -56.5
H19 1.350 -1.990 -0.033 -94.7 -36.6 22.7
H20 2.615 -0.956 -0.221 134.3 -30.0 -128.9
H21 1.220 0.480 -1.607 419.6 914.8 -271.9
H22 -0.178 -1.008 -3.370 -4.1 -20.0 85.8

C#CC[C@@H]1C[C@H]1C(N)=O:

Energy above the relaxed shape: 378.6 kJ/mol

atom x y z Fx Fy Fz
C1 2.820 -1.209 -1.293 -211.8 303.5 392.1
C2 2.331 -0.470 -0.411 45.1 -129.1 -152.1
C3 1.709 0.256 0.721 150.2 40.4 289.9
C4 0.214 0.095 1.032 149.8 -215.7 -222.3
C5 -0.345 -1.302 0.544 -762.3 548.9 683.4
C6 -0.719 -0.030 -0.112 312.2 236.5 -617.1
C7 -1.940 0.895 -0.115 136.5 -834.0 788.5
N8 -2.411 1.382 -1.148 534.6 -19.4 -794.2
O9 -2.573 0.630 0.960 12.1 244.9 -123.6
H10 3.199 -1.445 -2.205 86.1 -88.9 -176.0
H11 1.968 1.326 0.817 -7.8 -14.8 -115.5
H12 2.329 -0.025 1.683 -115.1 -25.4 -149.3
H13 -0.217 0.624 1.851 2.7 -18.5 68.6
H14 -1.254 -1.523 1.332 235.3 -29.9 -201.4
H15 0.237 -1.987 0.209 334.2 -391.9 -236.2
H16 -0.108 -0.001 -1.246 -145.8 24.1 291.9
H17 -3.239 1.725 -1.100 -631.9 268.2 -2.3
H18 -1.966 1.120 -2.115 -124.0 101.2 275.6

CCC1COOC1:

Energy above the relaxed shape: 22.7 kJ/mol

atom x y z Fx Fy Fz
C1 -1.961 0.414 -0.797 -61.7 232.1 190.3
C2 -0.695 0.923 -0.090 42.9 -281.1 2.9
C3 0.137 -0.308 0.442 37.1 182.2 -42.7
C4 0.839 -1.105 -0.636 -22.3 -47.7 -20.5
O5 2.198 -0.732 -0.592 45.0 26.9 -13.8
O6 2.467 -0.622 0.840 -43.7 -7.1 -13.3
C7 1.357 0.159 1.262 -14.7 15.9 38.9
H8 -1.726 -0.169 -1.622 25.9 -112.2 -142.5
H9 -2.636 -0.110 -0.094 51.9 1.7 -36.0
H10 -2.523 1.309 -1.117 6.6 -47.4 -19.2
H11 -0.915 1.521 0.745 -58.4 82.5 110.7
H12 -0.041 1.504 -0.701 29.5 35.5 -79.6
H13 -0.500 -0.921 1.030 -55.7 -59.8 46.6
H14 0.754 -2.174 -0.452 -4.1 -13.5 -2.3
H15 0.488 -0.878 -1.643 9.6 2.0 1.1
H16 1.560 1.223 1.075 -2.1 -18.9 6.1
H17 1.234 -0.023 2.338 13.9 9.0 -26.7

C=C(Cl)CO/C=C/c1ccco1:

Energy above the relaxed shape: 169.0 kJ/mol

atom x y z Fx Fy Fz
C1 -0.906 -2.394 -3.593 0.5 1.2 0.5
C2 -0.810 -2.744 -2.318 0.5 0.5 1.7
Cl3 -1.054 -4.382 -1.801 0.2 -0.3 -0.3
C4 -0.494 -1.844 -1.167 0.0 0.7 -0.2
O5 -0.320 -0.531 -1.649 0.7 0.9 2.1
C6 -0.025 0.407 -0.718 -1.0 -5.8 -3.7
C7 0.117 0.219 0.602 -1.2 0.9 -6.5
C8 0.436 1.298 1.509 -27.6 -62.7 -122.3
C9 0.620 1.324 2.858 -108.4 -428.8 -216.4
C10 0.876 2.601 3.004 260.4 367.6 1447.0
C11 0.890 3.374 2.038 -24.7 305.8 -611.1
O12 0.598 2.548 0.993 -38.8 -67.5 -197.7
H13 -1.140 -3.120 -4.354 -0.6 -1.1 -0.9
H14 -0.746 -1.363 -3.866 -0.2 -0.3 -0.3
H15 -1.311 -1.879 -0.439 0.0 -0.3 -0.3
H16 0.416 -2.193 -0.667 -1.1 0.2 -1.0
H17 0.092 1.379 -1.171 0.3 1.6 0.0
H18 0.000 -0.753 1.058 0.4 2.7 -1.5
H19 0.550 0.480 3.521 7.3 27.6 13.6
H20 1.121 3.083 4.176 -69.1 -135.0 -331.9
H21 1.048 4.406 1.788 2.3 -8.0 29.2

O=C(O)C/C(CO)=N/O:

Energy above the relaxed shape: 25.5 kJ/mol

atom x y z Fx Fy Fz
O1 0.948 -1.905 -0.081 7.2 -107.2 174.6
C2 0.792 -1.223 -1.032 18.7 168.8 -236.0
O3 1.097 -1.647 -2.287 9.4 -79.3 49.1
C4 0.342 0.246 -1.082 164.4 -96.3 78.3
C5 -0.501 0.575 0.086 -61.0 11.9 -10.1
C6 0.006 0.611 1.502 63.0 132.6 -91.0
O7 1.372 0.372 1.594 124.4 -245.5 -56.9
N8 -1.707 0.841 -0.223 -21.4 10.8 -36.8
O9 -2.437 1.184 0.901 53.6 -10.0 89.5
H10 1.427 -2.570 -2.181 -27.6 78.8 -15.1
H11 1.276 0.840 -1.020 -32.4 -29.7 -15.4
H12 -0.117 0.408 -2.030 -50.9 29.9 -38.7
H13 -0.546 -0.041 2.103 -101.6 -104.3 86.9
H14 -0.146 1.621 1.888 -14.7 -3.6 -1.7
H15 1.524 -0.605 1.331 -40.5 224.9 62.8
H16 -3.293 1.366 0.558 -90.5 18.2 -39.5